Geometry, calculated (isolated molecules, Å, at the energy minimum):

50
C15H27N4O3P
C -2.4313 -0.5711 1.8407
O -1.1345 -1.6177 -0.6391
C -1.2841 0.1033 1.0693
C -1.7798 1.3247 0.2457
C -1.0905 3.4308 -1.6276
C 3.9585 -2.5605 -0.3676
H -0.5625 0.4778 1.7973
H 1.4256 1.7669 0.6349
H -2.6404 0.2304 -1.3966
H -2.0114 3.2685 -2.1844
C -3.6197 -0.9459 0.9602
H -4.5962 0.9714 0.8286
C 5.0757 -2.0639 0.2706
C 4.6168 -0.9577 1.0039
H 1.6682 2.9393 -0.6467
H 1.2618 -0.4055 1.0300
H 2.9078 -2.6105 -2.6758
H -3.3762 1.8062 -1.1345
C 3.7912 -3.6839 -1.3395
H -2.0413 -1.4584 2.3436
H -4.8909 -0.0676 -0.5425
N 0.7614 -1.0188 0.4062
O 3.6462 -3.2427 -2.6724
N 1.5299 -1.4326 -1.8749
C -2.2392 2.4258 1.2011
O -1.2088 2.7522 2.1278
H -1.5918 3.2926 2.8201
H -4.4228 -1.3382 1.5863
H -3.3196 -1.7354 0.2736
H -1.2583 4.1800 -0.8534
H -3.1245 2.0917 1.7451
C -4.1192 0.2510 0.1597
H 0.5996 3.3305 0.7229
C 0.9305 2.5422 0.0526
H 1.2137 -2.8577 -0.4338
H 6.0759 -2.4529 0.2069
P -0.4324 1.8464 -0.9680
H -2.7550 0.1114 2.6302
C -2.9890 0.9199 -0.6260
H 4.6849 -4.3022 -1.3029
C 1.5610 -1.8258 -0.4805
H -2.5287 3.3049 0.6185
H 2.9451 -4.3120 -1.0375
C -0.5738 -0.9162 0.1950
H 0.5730 -1.5471 -2.1945
N 3.3122 -0.7679 0.8380
H 5.1690 -0.2922 1.6448
H -0.3489 3.8212 -2.3244
H 1.7374 -0.4410 -1.9435
N 2.9255 -1.7637 0.0127

Structure: CP(C)[C@@]1(CO)CCCC[C@H]1C(=O)N[C@@H](N)n1nccc1CO

21
C5H9O6P
H 2.8344 2.0967 -0.6341
H 0.1549 0.7000 2.0837
H 1.2963 -0.8614 -2.3669
O -3.0535 0.1446 2.2130
H -0.0520 0.2495 -2.2618
C -0.1933 -1.4212 -0.8980
H 3.0785 0.9623 -1.9871
H -3.0338 0.5549 1.3347
H -0.7771 -2.0249 -1.5931
C -1.1523 -0.7367 0.0362
H 1.7855 2.1451 -2.0728
C 0.6103 -0.3835 -1.6665
O -0.7088 0.8588 2.4878
H 0.4524 -2.0803 -0.3254
C 1.3958 0.5265 -0.7482
O -1.5880 -1.2197 3.7650
C 2.3397 1.4985 -1.3919
O -1.1452 -1.2731 1.2756
O -1.8540 0.1912 -0.2835
P -1.6365 -0.4054 2.5761
O 1.2468 0.4782 0.4572

Structure: CC(=O)CCC(=O)OP(=O)(O)O

28
C8H15NO3S
H 4.0569 0.8701 2.7527
H -2.9304 -0.2001 0.0418
C -0.6509 -1.5923 -0.5818
H -1.1162 -2.0278 0.3155
H 1.0693 -2.8857 -0.3970
C 1.1613 0.2239 0.5013
H 1.2978 -1.4828 -1.4709
O 1.2787 0.4618 3.1269
H -3.5528 1.9287 -1.1188
C -0.3287 0.5123 0.4856
C -2.9009 0.0663 -2.1608
S 1.9004 0.9892 1.9498
N -0.9040 -0.1607 -0.6725
C 3.5656 0.4140 1.8965
H 4.0275 0.7466 0.9712
H 1.6432 0.6843 -0.3692
H -3.9101 -0.3004 -2.2644
H -2.2256 -0.1825 -2.9652
H -1.0759 -2.0783 -1.4605
O 1.8850 2.4019 1.6989
O 1.4373 -1.1521 0.5637
H 3.5634 -0.6681 1.9782
H -1.8757 2.0049 -1.8420
H -0.4973 1.5847 0.3996
C -2.3046 0.1234 -0.7891
C -2.6882 1.3939 -1.4793
C 0.8415 -1.8324 -0.5393
H -0.7667 0.1573 1.4293

Structure: CS(=O)(=O)[C@@H]1CN(C2CC2)CCO1

47
C17H24N4O2
H -2.4274 -0.8154 -3.8373
H 0.7161 -1.9937 -0.2193
C -5.2600 -0.5721 -2.0522
C -3.1201 -0.8207 -3.0053
H 0.2837 0.1862 1.7700
H 2.2113 -0.8077 -2.5965
H -0.9157 2.2660 1.5217
C -1.5588 -1.1410 0.9657
H -4.8600 -0.2469 -4.1493
H -4.6716 -2.5625 1.1326
N 3.1727 0.9630 1.3436
C 1.2475 0.0970 -0.1619
N 3.3003 -1.8075 -1.1491
C 1.7766 2.8709 2.2332
H 1.7862 -2.5006 -2.3941
H 3.4986 1.6786 0.7090
H 4.5377 -0.8881 0.2532
C 0.1013 0.5524 0.7641
C 1.0235 2.9739 0.9131
H -0.0166 -1.0452 -1.5013
H 1.7195 2.8182 0.0865
N -4.7780 -0.8888 -0.8512
C -3.6609 -2.2788 1.3838
C 0.9018 -1.1836 -0.9312
C -2.9302 -1.5526 0.5336
H 0.6646 3.9990 0.8049
C -0.1752 2.0506 0.7477
C 2.0423 -1.5912 -1.8507
H 3.2076 -2.6198 -0.5509
H -3.2398 -2.5825 2.3306
H 1.1006 3.0784 3.0670
H 2.3525 -0.9266 1.3533
C 3.6513 -0.6572 -0.3351
H 3.9216 0.1608 -1.0142
H -6.3198 -0.3578 -2.1018
H 2.5306 3.6622 2.2483
O -0.9234 -1.7219 1.8124
H 1.7860 0.7904 2.8710
O -1.1701 -0.0182 0.3562
H 3.2086 1.6953 3.2951
C -3.4675 -1.1522 -0.7879
C 2.4845 1.5344 2.4924
H -0.6521 2.2681 -0.2112
C -4.4603 -0.5127 -3.1830
H 1.4285 0.8840 -0.9056
N -2.6122 -1.1422 -1.8167
C 2.5641 -0.1421 0.6167

Structure: C=C(C(=O)O[C@@H]1CCCCN[C@@H]2CNCC[C@H]21)c1ncccn1

47
C17H24N4O2
H -0.2924 -0.4973 3.5534
H 0.4459 -2.3900 1.5399
H -3.1616 -1.0652 0.3754
O 0.6498 0.6039 -1.0722
H 4.0246 -0.8956 1.2929
C -2.6228 1.7795 -3.0183
O 2.0619 2.3086 -0.6553
C -0.2321 -1.5777 1.8052
N -1.4149 1.9728 -2.4925
H -3.6383 0.2785 1.4025
H 2.8128 -0.2602 -0.4936
H 1.1803 -2.4106 4.0692
C -1.5674 -2.2205 2.1938
C -2.8151 1.5341 -4.3692
H -2.5208 -0.7161 3.1941
H 1.8658 -0.8058 4.3183
C 1.2812 1.7390 -1.3784
H -1.8590 -2.9204 1.4051
H -3.7979 1.3715 -4.7838
H 2.9235 0.2399 2.0367
C -0.4060 -0.6768 0.5831
H 1.7279 3.1027 -4.4944
H 2.8681 3.0071 -3.0201
H -1.7088 0.9045 -0.0931
C -2.8324 -0.4270 1.2012
H 2.4142 -2.7622 2.0634
C 1.4908 -1.4892 3.5546
C 2.1780 -0.7274 0.2589
H -1.4429 -2.7981 3.1114
C -1.6756 1.5134 -5.1589
H -1.2743 0.9922 1.6098
H -3.4582 1.8245 -2.3308
H 3.5076 -2.0423 3.2062
N 0.3946 -0.8095 2.8811
C -1.5561 0.3044 0.8054
C 1.9098 2.8021 -3.4736
H 1.9884 -1.7481 -0.0876
H -1.7346 1.3341 -6.2248
H -0.6435 -1.3110 -0.2796
C -0.3810 1.9193 -3.3408
C 0.9608 2.1781 -2.7717
N -2.6720 -1.2875 2.3712
C 0.8783 0.0770 0.2638
C 2.9802 -0.7466 1.5712
C 2.6288 -1.8313 2.5936
N -0.4552 1.7047 -4.6596
H 0.9896 0.9246 0.9366

Structure: C=C(C(=O)O[C@@H]1CCCCN[C@H]2CNCC[C@H]21)c1ncccn1

31
C13H15NOS
O 1.9556 1.1492 -0.1952
H 2.2858 -2.7323 0.4277
H 0.6680 3.6196 1.2954
H -2.5409 -3.5917 -0.1679
H 0.8595 -1.0256 -0.6207
H 1.0363 3.0892 -1.7155
C 1.4373 4.9398 -0.8069
H -0.8841 1.3843 -1.6674
C -0.6780 -4.3645 0.5690
H 1.3065 -4.8727 1.2083
H 1.7732 5.4177 -1.7149
C -1.8139 0.1065 -0.2720
C -1.3040 1.2719 -0.6741
H -2.8280 -1.5205 -1.2172
H 0.1761 1.3574 2.3598
C -1.8124 -1.1355 -1.1102
H -1.4431 -0.8990 -2.1096
C -0.9431 -2.1959 -0.4723
C 1.2337 1.6458 0.6468
H 1.4486 5.5298 0.1004
C 0.6796 -4.1265 0.7412
C 1.2284 -2.9227 0.3052
C 1.0256 3.6739 -0.8054
H 1.2655 0.1033 1.9409
C 0.5322 2.9824 0.4199
H -2.2053 0.0197 0.7362
N 0.9971 1.0695 1.8561
S -1.2834 2.6879 0.3692
H -1.1122 -5.2967 0.9020
C 0.4230 -1.9624 -0.2946
C -1.4835 -3.4017 -0.0341

Structure: C=C[C@@H](S/C=C/Cc1ccccc1)C(N)=O